**Isomers (calculated, isolated molecules, 298.15 K)**

C4H8N2O3S (±0.5 kcal/mol):

isomer,ΔH relative to the lowest isomer listed (kcal/mol)
N[C@@H](C(=O)O)C(=O)NCS,0.0
N[C@@H](S)C(=O)NCC(=O)O,2.8
O=[N+]([O-])[C@@H]1CN(S)CCO1,107.4
O=[N+]([O-])N1CCO[C@@H](S)C1,109.3

C11H8F2N2O (±0.3 kcal/mol):

isomer,ΔH relative to the lowest isomer listed (kcal/mol)
N#Cc1ccc(CC(=O)/N=C/C(F)F)cc1,0.0
N#Cc1ccc(CC(=O)/N=C\C(F)F)cc1,1.4

C12H13ClO2 (±0.2 kcal/mol):

isomer,ΔH relative to the lowest isomer listed (kcal/mol)
C#CCC[C@@H](O)[C@H](O)c1ccc(Cl)cc1,0.0
C#CCC[C@@H](O)[C@@H](O)c1ccc(Cl)cc1,0.6

C5H10N2O3 (±0.2 kcal/mol):

isomer,ΔH relative to the lowest isomer listed (kcal/mol)
NC(=O)[C@@H]1NCC[C@@H](O)O1,0.0
NC(=O)[C@@H]1NCC[C@H](O)O1,0.6

C5H9NOS (±0.4 kcal/mol):

isomer,ΔH relative to the lowest isomer listed (kcal/mol)
CSC[C@@H](O)CC#N,0.0
C1C[C@@H]2COS[C@@H]2N1,17.5
C[S@@](=O)N1C=CCC1,25.5

C8H8O3S (±0.5 kcal/mol):

isomer,ΔH relative to the lowest isomer listed (kcal/mol)
O=C(OCO)c1cccc(S)c1,0.0
O=C(OCS)c1cccc(O)c1,2.0
O=C(O)COc1cccc(S)c1,7.9
COC(=O)CC(=O)c1cccs1,9.3
O=CCOC(=O)Cc1cccs1,18.5
O=C(S)CCC(=O)c1ccco1,19.9
CSC(=O)CC(=O)c1ccco1,22.7
O=CCOC(=S)Cc1ccco1,44.9

C8H6F3NO2 (±0.6 kcal/mol):

isomer,ΔH relative to the lowest isomer listed (kcal/mol)
O=C(O)N(c1ccccc1)C(F)(F)F,0.0
CC(=O)Oc1ccc(C(F)(F)F)cn1,7.8
COC(=O)c1cncc(C(F)(F)F)c1,12.3
CC(=O)Oc1ccc(C(F)(F)F)nc1,12.3
O=NOc1cccc(CC(F)(F)F)c1,68.3

C6H12O3S (±0.2 kcal/mol):

isomer,ΔH relative to the lowest isomer listed (kcal/mol)
CS(=O)(=O)C/C=C/CCO,0.0
CS(=O)(=O)C/C=C\CCO,1.4